## Computed tautomeric equilibria (gas phase, 298.15 K, ±0.5 kcal/mol)

tautomer A,tautomer B,ΔH (A to B) (kcal/mol),ΔG (A to B) (kcal/mol)
COC(=O)C(C)CCC(C)=O,COC(O)=C(C)CC=C(C)O,36.2,35.8
COC(=O)C(C)CCC(C)=O,COC(O)=C(C)CCC(C)=O,23.0,22.5
COC(=O)C(C)CCC(C)=O,COC(=O)C(C)CC=C(C)O,9.8,10.0
COC(=O)C(C)CCC(C)=O,C=C(O)CCC(C)C(=O)OC,12.6,13.4